Bonds broken and formed (computed, gas phase, 298.15 K, bond dissociation enthalpies in kJ/mol, ±2 kJ/mol):

NC(=O)CCCCCC(F)(F)F + water, O → NC(=O)CCCCCO + fluoroform, FC(F)F
Broken: C-C in NC(=O)CCCCCC(F)(F)F 426.8, O-H in water, O 496.4
Formed: C-O in NC(=O)CCCCCO 396.4, C-H in fluoroform, FC(F)F 446.1
ΔH = 923.2 - 842.5 = 80.7 kJ/mol